Computed vibrations of CCc1cnc(NC(C)=O)cn1, C8H11N3O (gas phase, harmonic):

Harmonic vibrations (cm^-1): 38, 44, 47, 69, 123, 153, 223, 232, 311, 331, 398, 425, 433, 524, 561, 590, 631, 642, 668, 777, 795, 806, 879, 930, 966, 986, 994, 1018, 1048, 1059, 1078, 1096, 1198, 1251, 1267, 1276, 1291, 1327, 1362, 1401, 1410, 1411, 1476, 1490, 1496, 1502, 1505, 1518, 1550, 1595, 1633, 1767, 3042, 3050, 3056, 3094, 3120, 3131, 3132, 3169, 3177, 3246, 3619
Zero-point energy: 493 kJ/mol
Entropy at 298.15 K (vibrations below 60 cm^-1 counted as 60): 456.4 J/(mol K)
Rotational constants (GHz): 2.979, 0.435, 0.394